# Calculated vibrations (gas phase, harmonic)

## C=C[C@H](O/C=C/S(C)(=O)=O)[S@](C)=O, C7H12O4S2

Frequencies (harmonic, cm-1): 34, 41, 50, 89, 97, 127, 158, 180, 197, 215, 222, 243, 284, 314, 318, 331, 368, 417, 419, 501, 518, 543, 596, 647, 688, 766, 790, 798, 879, 933, 954, 959, 976, 980, 988, 996, 1017, 1035, 1113, 1141, 1173, 1229, 1233, 1263, 1315, 1332, 1354, 1357, 1368, 1382, 1452, 1454, 1462, 1462, 1466, 1666, 1693, 3049, 3050, 3061, 3156, 3162, 3166, 3166, 3178, 3188, 3218, 3224, 3258
Zero-point energy: 119.3 kcal/mol
Entropy at 298.15 K (vibrations below 60 cm^-1 counted as 60): 520.7 J/(mol K)
Rotational constants (GHz): 1.148, 0.307, 0.276

## C=C[C@H](O/C=C/S(C)(=O)=O)[S@@](C)=O, C7H12O4S2

Frequencies (harmonic, cm-1): 24, 39, 59, 87, 96, 105, 164, 188, 203, 224, 230, 255, 274, 311, 323, 343, 352, 367, 452, 510, 517, 537, 554, 647, 688, 764, 784, 799, 854, 947, 960, 963, 966, 980, 983, 1001, 1014, 1019, 1102, 1152, 1168, 1217, 1229, 1251, 1322, 1331, 1348, 1354, 1377, 1388, 1454, 1455, 1461, 1464, 1466, 1690, 1692, 3030, 3054, 3057, 3163, 3164, 3165, 3166, 3172, 3176, 3199, 3221, 3261
Zero-point energy: 119.1 kcal/mol
Entropy at 298.15 K (vibrations below 60 cm^-1 counted as 60): 521.5 J/(mol K)
Rotational constants (GHz): 1.168, 0.318, 0.281

## C=C[C@H](O/C=C\S(C)(=O)=O)[S@](C)=O, C7H12O4S2

Frequencies (harmonic, cm-1): 41, 46, 62, 81, 88, 120, 159, 195, 217, 219, 241, 256, 279, 296, 342, 352, 370, 410, 423, 482, 523, 547, 613, 702, 705, 717, 762, 776, 834, 929, 942, 954, 968, 971, 978, 982, 1016, 1022, 1101, 1135, 1164, 1169, 1224, 1249, 1322, 1346, 1349, 1362, 1369, 1408, 1454, 1460, 1466, 1467, 1472, 1669, 1688, 3043, 3060, 3096, 3147, 3149, 3166, 3166, 3179, 3183, 3219, 3243, 3245
Zero-point energy: 119.2 kcal/mol
Entropy at 298.15 K (vibrations below 60 cm^-1 counted as 60): 518.5 J/(mol K)
Rotational constants (GHz): 1.092, 0.378, 0.330

## C=C[C@H](O/C=C/S(C)(=O)=O)[Si](C)(C)C, C9H18O3SSi

Frequencies (harmonic, cm-1): 29, 33, 45, 69, 83, 105, 126, 142, 147, 156, 164, 169, 195, 201, 215, 224, 256, 260, 291, 323, 332, 378, 412, 462, 518, 523, 576, 608, 644, 683, 702, 706, 735, 766, 768, 787, 813, 867, 870, 875, 892, 929, 936, 976, 985, 991, 1004, 1020, 1140, 1168, 1217, 1233, 1250, 1289, 1290, 1296, 1306, 1320, 1351, 1353, 1374, 1455, 1457, 1461, 1462, 1462, 1463, 1469, 1469, 1479, 1659, 1679, 3001, 3030, 3031, 3031, 3060, 3109, 3112, 3114, 3119, 3121, 3122, 3140, 3158, 3164, 3176, 3205, 3237, 3240
Zero-point energy: 161.9 kcal/mol
Entropy at 298.15 K (vibrations below 60 cm^-1 counted as 60): 589.4 J/(mol K)
Rotational constants (GHz): 1.090, 0.236, 0.221

## C=C[C@H](O/C=C\S(C)(=O)=O)[Si](C)(C)C, C9H18O3SSi

Frequencies (harmonic, cm-1): 30, 34, 47, 63, 84, 110, 124, 132, 148, 162, 168, 185, 203, 211, 214, 225, 249, 258, 300, 308, 343, 361, 411, 486, 540, 567, 605, 640, 662, 681, 704, 706, 717, 732, 760, 767, 812, 837, 866, 868, 886, 950, 952, 962, 978, 980, 1008, 1026, 1083, 1132, 1168, 1196, 1267, 1289, 1292, 1298, 1316, 1341, 1347, 1368, 1394, 1454, 1458, 1458, 1460, 1460, 1466, 1467, 1470, 1478, 1668, 1682, 2987, 3028, 3029, 3031, 3059, 3109, 3111, 3114, 3115, 3116, 3120, 3143, 3148, 3154, 3165, 3178, 3241, 3243
Zero-point energy: 161.8 kcal/mol
Entropy at 298.15 K (vibrations below 60 cm^-1 counted as 60): 586.1 J/(mol K)
Rotational constants (GHz): 0.982, 0.315, 0.288

## C=C[C@H](O/C=C/[S@](C)=O)C(C)(C)C, C10H18O2S

Frequencies (harmonic, cm-1): 41, 44, 62, 93, 108, 118, 175, 201, 221, 228, 239, 260, 272, 284, 306, 333, 348, 356, 388, 390, 433, 464, 490, 585, 603, 663, 693, 760, 809, 832, 907, 949, 951, 953, 958, 965, 972, 978, 986, 1002, 1026, 1056, 1058, 1112, 1126, 1205, 1233, 1243, 1269, 1294, 1319, 1327, 1347, 1360, 1380, 1402, 1403, 1430, 1450, 1452, 1469, 1486, 1495, 1497, 1508, 1515, 1529, 1664, 1694, 2996, 3027, 3031, 3039, 3041, 3100, 3104, 3112, 3117, 3127, 3129, 3148, 3153, 3158, 3168, 3202, 3212, 3247
Zero-point energy: 165.7 kcal/mol
Entropy at 298.15 K (vibrations below 60 cm^-1 counted as 60): 525.4 J/(mol K)
Rotational constants (GHz): 1.424, 0.328, 0.301